## Geometry (calculated, gas phase, Å, at the energy minimum)

### O=Cc1nc2ccc(Cc3ccccc3)cc2[nH]1, C15H12N2O

Rotational constants (GHz): 0.821, 0.214, 0.181

30
O=Cc1nc2ccc(Cc3ccccc3)cc2[nH]1 C15H12N2O
O -3.0632 -4.8619 -0.3687
C -3.6026 -3.9984 0.2905
C -2.9530 -2.7194 0.5802
N -3.4842 -1.7532 1.2941
C -2.5202 -0.7667 1.2998
C -2.5329 0.4968 1.9021
C -1.4195 1.2944 1.7397
C -0.2891 0.8788 0.9950
C 0.8969 1.8174 0.9023
C 1.8007 1.5586 -0.2718
C 1.3738 1.8634 -1.5659
C 2.1857 1.6017 -2.6614
C 3.4418 1.0285 -2.4789
C 3.8770 0.7226 -1.1961
C 3.0581 0.9860 -0.1003
C -0.2671 -0.3684 0.3936
C -1.3935 -1.1745 0.5621
N -1.7026 -2.4327 0.1125
H -4.6093 -4.1124 0.7139
H -3.3921 0.8276 2.4669
H -1.4018 2.2785 2.1897
H 0.5207 2.8415 0.8548
H 1.4766 1.7444 1.8257
H 0.3946 2.3020 -1.7116
H 1.8410 1.8442 -3.6569
H 4.0748 0.8255 -3.3310
H 4.8518 0.2806 -1.0450
H 3.4005 0.7457 0.8982
H 0.5857 -0.6930 -0.1867
H -1.1487 -3.0575 -0.4468

### COC(=O)C(=O)/C=C/[C@H](O)CC#N, C8H9NO4

Rotational constants (GHz): 2.820, 0.265, 0.249

22
COC(=O)C(=O)/C=C/[C@H](O)CC#N C8H9NO4
C 0.6809 -3.8938 -2.9550
O 1.0448 -3.1396 -1.7903
C 0.2493 -2.1107 -1.5390
O -0.7037 -1.7859 -2.2020
C 0.6757 -1.3505 -0.2743
O 1.6394 -1.7071 0.3630
C -0.1753 -0.1908 0.0694
C 0.0985 0.5127 1.1700
C -0.6729 1.7070 1.6203
O -1.7096 1.9650 0.7057
C 0.2763 2.9137 1.7341
C -0.4678 4.0853 2.1914
N -1.1333 4.9654 2.5376
H -0.3147 -4.3111 -2.8316
H 0.6956 -3.2556 -3.8341
H 1.4223 -4.6790 -3.0334
H -1.0025 0.0557 -0.5772
H 0.9384 0.2144 1.7885
H -1.0796 1.5003 2.6174
H -2.2530 2.6791 1.0502
H 0.7070 3.1233 0.7558
H 1.0844 2.7023 2.4335

### COC(=O)C(=O)/C=C\[C@H](O)CC#N, C8H9NO4

Rotational constants (GHz): 1.873, 0.338, 0.301

22
COC(=O)C(=O)/C=C\[C@H](O)CC#N C8H9NO4
C -2.9281 1.2808 -3.1962
O -2.2003 1.0840 -1.9746
C -1.2298 0.1882 -2.0580
O -0.9393 -0.4422 -3.0439
C -0.4903 0.0227 -0.7211
O -0.9024 0.5688 0.2800
C 0.7064 -0.8298 -0.7816
C 1.6286 -0.8701 0.1908
C 1.6207 -0.1120 1.4807
O 2.9731 -0.0429 1.8920
C 0.7643 -0.8480 2.5261
C 0.8761 -0.1656 3.8133
N 1.0330 0.4181 4.7992
H -3.3936 0.3496 -3.5065
H -3.6751 2.0308 -2.9686
H -2.2566 1.6253 -3.9778
H 0.8459 -1.4036 -1.6852
H 2.4999 -1.5006 0.0589
H 1.1999 0.8843 1.3354
H 3.0230 0.4929 2.6891
H -0.2764 -0.8594 2.2095
H 1.1210 -1.8713 2.6384